**Isomers of C3H6BClO2, computed (gas phase, 298.15 K, ±0.17 kcal/mol)**

isomer: relative enthalpy (kcal/mol)
C/C(=C\Cl)B(O)O: 0.1
C/C(=C/Cl)B(O)O: 0.0